## Enthalpies of isomers (computed, gas phase, 298.15 K)

### C5H10N4O2S (±2 kJ/mol)

| isomer | relative enthalpy (kJ/mol) |
| --- | --- |
| CC(=O)NNC(=S)NNC(C)=O | 0.0 |
| Cc1n[nH]c(S(=O)(=O)CCN)n1 | 8.9 |
| CN(C)c1nnc(S(C)(=O)=O)[nH]1 | 65.3 |
| COc1c(N)sc(NN)c1NO | 293.0 |

### C12H10ClNO2 (±1.1 kJ/mol)

| isomer | relative enthalpy (kJ/mol) |
| --- | --- |
| N#Cc1ccc([C@H]2C(=O)OC[C@@H]2CCl)cc1 | 0.0 |
| N#Cc1ccc([C@H]2C(=O)OC[C@H]2CCl)cc1 | 5.7 |

### C6H10N2OS (±1.9 kJ/mol)

| isomer | relative enthalpy (kJ/mol) |
| --- | --- |
| CCOc1ncc(SC)[nH]1 | 0.0 |
| CC(C)(C)c1snnc1O | 34.8 |
| CC(C)(C)Oc1nncs1 | 47.5 |
| CO/C(CSC)=N/CC#N | 74.9 |

### C15H24ClFO3S (±1.3 kJ/mol)

| isomer | relative enthalpy (kJ/mol) |
| --- | --- |
| C=CO[C@]1(S(=O)(=O)CCl)CCC[C@H]2[C@H](C)[C@H](C)C[C@@]21CF | 0.0 |
| C=CO[C@]1(S(=O)(=O)CCl)CCC[C@H]2[C@@H](C)[C@H](C)C[C@@]21CF | 4.5 |
| C=CO[C@]1(S(=O)(=O)CCl)CCC[C@H]2[C@@H](C)[C@H](C)C[C@]21CF | 5.5 |
| C=CO[C@]1(S(=O)(=O)CCl)CCC[C@H]2[C@@H](C)[C@@H](C)C[C@]21CF | 8.5 |